**Geometry of C[Si](C)(C)N1CCC[C@@H]2[C@@H](S(C)(=O)=O)NC[C@@]21Cl, C11H23ClN2O2SSi, calculated (gas phase, Å, at the energy minimum)**

41
C[Si](C)(C)N1CCC[C@@H]2[C@@H](S(C)(=O)=O)NC[C@@]21Cl
H 0.441 0.076 -3.062
H -1.276 1.687 4.684
C -0.429 -0.202 0.105
O -3.059 1.710 2.492
H -1.340 -2.920 -2.313
N -0.580 0.092 2.469
H 0.404 3.156 -0.089
H 0.107 -3.519 0.294
H 2.448 -1.095 -3.232
H -1.579 1.649 -0.021
C -0.535 1.430 1.892
H -2.201 3.220 4.691
H -0.114 -1.776 1.622
H 1.742 -2.909 0.606
C -0.610 1.318 0.352
C 2.504 -1.819 -2.418
C 0.506 2.097 -0.328
S -1.837 2.460 2.539
Cl -2.178 -0.928 -0.039
N 0.328 -0.483 -1.041
H 1.481 -4.186 -0.576
H -0.025 -3.755 -3.150
C -0.369 -2.783 -2.790
C 0.083 -0.724 1.455
H 2.861 -2.759 -2.841
O -1.742 3.728 1.874
Si 0.858 -2.071 -1.580
C 1.061 -3.264 -0.166
H 1.160 -0.546 1.499
C -0.005 0.441 -2.138
H -1.090 0.434 -2.288
H -0.461 3.238 4.285
H 0.400 1.922 2.177
H 1.482 2.012 -2.246
H 1.461 1.759 0.082
H 3.250 -1.464 -1.706
H -0.180 2.576 -2.323
C 0.484 1.861 -1.836
C -1.384 2.669 4.231
H -1.558 -0.191 2.496
H -0.510 -2.141 -3.660

Rotational constants (GHz): 0.669, 0.199, 0.185